# Enthalpies of homolysis, computed (isolated molecules, 298.15 K, from a machine-learned potential, ±0.5 kcal/mol)

## COP(=O)(Cc1cccs1)OC

bond	radicals formed	enthalpy of homolysis (kcal/mol)
C-H	COP(=O)(Cc1cc[c]s1)OC + [H]	117.8
C-H	COP(=O)(Cc1[c]ccs1)OC + [H]	116.6
C-H	COP(=O)(Cc1c[c]cs1)OC + [H]	115.4
O-P	C[O] + CO[P](=O)Cc1cccs1	110.6
C-C	[CH2]P(=O)(OC)OC + [c]1cccs1	109.2
C-H	[CH2]OP(=O)(Cc1cccs1)OC + [H]	99.8
C-O	[CH3] + COP([O])(=O)Cc1cccs1	91.3
C-H	COP(=O)([CH]c1cccs1)OC + [H]	85.3
C-P	CO[P](=O)OC + [CH2]c1cccs1	78.0

## COC(NC(=O)c1ccccc1)C1CC1

bond	radicals formed	enthalpy of homolysis (kcal/mol)
C-H	COC(NC(=O)c1cc[c]cc1)C1CC1 + [H]	112.9
C-H	COC(NC(=O)c1c[c]ccc1)C1CC1 + [H]	112.8
C-H	COC(NC(=O)c1[c]cccc1)C1CC1 + [H]	110.7
C-H	COC(NC(=O)c1ccccc1)C1[CH]C1 + [H]	109.1
C-H	COC(NC(=O)c1ccccc1)[C]1CC1 + [H]	108.4
N-H	COC([N]C(=O)c1ccccc1)C1CC1 + [H]	106.8
C-C	COC(N[C]=O)C1CC1 + [c]1ccccc1	100.7
C-N	COC([NH])C1CC1 + O=[C]c1ccccc1	98.1
C-H	[CH2]OC(NC(=O)c1ccccc1)C1CC1 + [H]	97.0
C-H	CO[C](NC(=O)c1ccccc1)C1CC1 + [H]	96.6
C-C	CO[CH]NC(=O)c1ccccc1 + [CH]1CC1	95.9
C-N	CO[CH]C1CC1 + [NH]C(=O)c1ccccc1	94.3
C-O	[CH3] + [O]C(NC(=O)c1ccccc1)C1CC1	85.6
C-O	C[O] + O=C(N[CH]C1CC1)c1ccccc1	83.5

## OC1CCN(S)CC1

bond	radicals formed	enthalpy of homolysis (kcal/mol)
O-H	[O]C1CCN(S)CC1 + [H]	106.0
C-H	OC1[CH]CN(S)CC1 + [H]	101.4
C-O	[OH] + SN1CC[CH]CC1	95.7
C-H	O[C]1CCN(S)CC1 + [H]	94.3
C-H	OC1C[CH]N(S)CC1 + [H]	93.6
S-H	OC1CCN([S])CC1 + [H]	70.6
N-S	OC1CC[N]CC1 + [SH]	63.0

## N#Cc1cc(C(=O)O)oc1C1CC1

bond	radicals formed	enthalpy of homolysis (kcal/mol)
C-C	[C]#N + O=C(O)c1c[c]c(C2CC2)o1	140.2
C-C	N#Cc1[c]oc(C(=O)O)c1 + [CH]1CC1	125.7
C-H	N#Cc1[c]c(C(=O)O)oc1C1CC1 + [H]	122.2
C-C	N#Cc1c[c]oc1C1CC1 + O=[C]O	113.1
O-H	N#Cc1cc(C([O])=O)oc1C1CC1 + [H]	111.2
C-H	N#Cc1cc(C(=O)O)oc1C1[CH]C1 + [H]	108.9
C-O	N#Cc1cc([C]=O)oc1C1CC1 + [OH]	108.8
C-H	N#Cc1cc(C(=O)O)oc1[C]1CC1 + [H]	95.0

## Sc1ccc(-c2ccco2)o1

bond	radicals formed	enthalpy of homolysis (kcal/mol)
C-C	Sc1cc[c]o1 + [c]1ccco1	133.2
C-H	Sc1[c]cc(-c2ccco2)o1 + [H]	120.4
C-H	Sc1ccc(-c2[c]cco2)o1 + [H]	120.2
C-H	Sc1ccc(-c2c[c]co2)o1 + [H]	120.1
C-H	Sc1c[c]c(-c2ccco2)o1 + [H]	120.0
C-H	Sc1ccc(-c2cc[c]o2)o1 + [H]	118.6
C-S	[SH] + [c]1ccc(-c2ccco2)o1	93.7
S-H	[S]c1ccc(-c2ccco2)o1 + [H]	68.1

## CN(C)CC=NCN(C)C

bond	radicals formed	enthalpy of homolysis (kcal/mol)
C-H	CN(C)C[C]=NCN(C)C + [H]	97.4
C-H	[CH2]N(C)CN=CCN(C)C + [H]	93.8
C-H	[CH2]N(C)CC=NCN(C)C + [H]	92.8
C-C	[CH2]N(C)C + [CH]=NCN(C)C	81.4
C-N	C[N]CN=CCN(C)C + [CH3]	81.0
C-N	[CH3] + C[N]CC=NCN(C)C	80.3
C-H	CN(C)[CH]C=NCN(C)C + [H]	79.7
C-H	CN(C)[CH]N=CCN(C)C + [H]	77.5
C-N	[CH2]N=CCN(C)C + C[N]C	70.1
C-N	CN(C)CC=[N] + [CH2]N(C)C	68.7
C-N	C[N]C + [CH2]C=NCN(C)C	68.5

## CP(C)CC(=O)C(=O)CCCl

bond	radicals formed	enthalpy of homolysis (kcal/mol)
C-H	[CH2]P(C)CC(=O)C(=O)CCCl + [H]	96.4
C-H	CP(C)CC(=O)C(=O)C[CH]Cl + [H]	96.4
C-H	CP(C)CC(=O)C(=O)[CH]CCl + [H]	92.1
C-H	CP(C)[CH]C(=O)C(=O)CCCl + [H]	86.4
C-Cl	[CH2]CC(=O)C(=O)CP(C)C + [Cl]	83.2
C-C	CP(C)CC(=O)[C]=O + [CH2]CCl	82.6
C-C	[CH2]P(C)C + O=[C]C(=O)CCCl	81.0
C-C	[CH2]C(=O)C(=O)CP(C)C + [CH2]Cl	80.5
C-P	[CH3] + C[P]CC(=O)C(=O)CCCl	74.7
C-C	CP(C)C[C]=O + O=[C]CCCl	73.8
C-P	C[P]C + [CH2]C(=O)C(=O)CCCl	67.5